Calculated deprotonation enthalpies (gas phase, 298.15 K, machine-learned potential, ±2 kJ/mol):

COC1C=CC=CC1=O:

| ion formed | atom | deprotonation enthalpy (kJ/mol) |
| --- | --- | --- |
| CO[c-]1ccccc1=O | C | 1355.1 |

N#CC1C=CC=CC1=O:

| ion formed | atom | deprotonation enthalpy (kJ/mol) |
| --- | --- | --- |
| N#C[c-]1ccccc1=O | C | 1288.0 |

NC1C=CC=CC1=O:

| ion formed | atom | deprotonation enthalpy (kJ/mol) |
| --- | --- | --- |
| N[c-]1ccccc1=O | C | 1351.4 |
| [NH-]C1C=CC=CC1=O | N | 1593.1 |